Distorted molecules, computed positions (Å) and forces (eV/Å, ±0.009). Atoms in the order of the SMILES, hydrogens last

COc1ccc(/C=C\C2CC2)cc1

Energy above the relaxed shape: 6.14 eV

atom x y z Fx Fy Fz
C1 -0.58 1.53 -4.39 -1.38 3.24 2.74
O2 0.11 0.41 -4.16 2.38 -2.68 2.37
C3 0.50 0.20 -2.86 -0.99 -2.86 5.63
C4 0.95 -1.21 -2.46 -0.40 4.65 -1.17
C5 1.31 -1.58 -1.20 -1.63 4.21 2.31
C6 0.95 -0.59 -0.12 1.00 -3.84 0.77
C7 1.33 -0.93 1.31 5.96 -3.38 -6.67
C8 0.72 -0.96 2.39 -5.26 1.37 8.52
C9 -0.71 -0.32 2.52 1.36 -2.21 0.93
C10 -1.41 -0.60 3.93 -7.88 5.30 -7.59
C11 -0.85 0.72 3.53 -0.22 5.49 2.11
C12 0.21 0.54 -0.37 2.83 -1.58 4.90
C13 0.11 0.96 -1.60 0.84 -2.33 -7.23
H14 0.04 2.45 -4.05 -1.16 -1.15 -0.44
H15 -0.62 1.52 -5.42 -1.04 0.66 -1.98
H16 -1.60 1.51 -3.79 1.78 0.29 -1.50
H17 1.24 -1.72 -3.29 0.54 -2.02 -2.02
H18 1.85 -2.45 -0.97 0.40 -0.98 0.22
H19 2.27 -1.64 1.40 -1.20 1.82 -0.66
H20 1.20 -1.28 3.50 -1.25 0.71 -3.40
H21 -1.39 -0.39 1.66 0.61 0.28 0.43
H22 -0.92 -1.12 4.53 3.56 -4.66 5.32
H23 -2.72 -0.61 3.77 4.35 -0.45 1.00
H24 0.06 1.17 4.19 -1.89 -1.44 -2.03
H25 -1.58 1.73 3.33 1.82 -3.11 0.49
H26 0.12 1.12 0.60 -0.72 -0.10 -1.81
H27 -0.40 1.78 -1.65 -2.40 4.74 -1.22

CS(=O)(=O)C/C=C\c1ccncc1

Energy above the relaxed shape: 1.42 eV

atom x y z Fx Fy Fz
C1 -2.60 1.75 -1.95 5.78 -0.89 0.94
S2 -2.36 0.89 -0.38 -0.19 3.21 -0.72
O3 -3.27 1.45 0.53 -1.54 1.28 1.68
O4 -2.46 -0.47 -0.59 0.62 -3.43 -0.88
C5 -0.74 1.40 0.16 0.11 -1.14 0.48
C6 -0.47 0.92 1.57 0.64 -1.46 -0.75
C7 0.35 -0.13 1.89 -1.37 2.38 -3.08
C8 1.19 -0.83 0.89 -2.52 -0.30 0.82
C9 0.72 -1.48 -0.26 -0.80 1.66 1.93
C10 1.56 -2.18 -1.02 1.91 0.02 0.99
N11 2.86 -2.37 -0.78 1.78 0.95 1.89
C12 3.34 -1.79 0.37 -1.46 0.71 -1.33
C13 2.45 -1.01 1.23 5.53 -2.26 -1.08
H14 -1.71 1.39 -2.60 -1.73 0.47 0.60
H15 -3.51 1.50 -2.29 -3.42 -1.17 -1.46
H16 -2.49 2.79 -1.83 0.00 1.04 0.34
H17 -0.08 0.96 -0.55 0.74 -0.24 -0.33
H18 -0.66 2.46 0.10 -0.25 0.86 -0.07
H19 -0.99 1.41 2.36 -0.33 0.43 0.40
H20 0.52 -0.21 2.90 0.56 -0.82 2.09
H21 -0.31 -1.40 -0.44 -1.15 -0.08 -0.66
H22 1.25 -2.60 -1.88 -1.25 -1.57 -2.83
H23 4.46 -1.76 0.49 -1.34 -0.40 0.18
H24 2.97 -0.69 2.09 -0.31 0.76 0.87

COC(=O)CC(=S)OCc1ccc(N)cc1

Energy above the relaxed shape: 1.69 eV

atom x y z Fx Fy Fz
C1 0.73 -2.09 -1.31 -1.82 2.29 -1.73
O2 1.35 -0.73 -1.32 -0.83 -2.57 2.57
C3 1.36 -0.20 -2.48 1.93 2.80 0.36
O4 1.07 -0.73 -3.47 -1.73 -2.47 -4.33
C5 1.97 1.17 -2.51 0.32 2.08 1.48
C6 1.53 1.91 -1.18 3.33 -0.42 -0.33
S7 2.57 2.40 0.03 -0.54 -0.32 -0.88
O8 0.26 2.01 -1.20 -2.27 0.42 -0.53
C9 -0.47 2.40 -0.02 0.30 2.32 -0.39
C10 -0.83 1.20 0.69 2.68 0.11 3.58
C11 -0.13 0.89 1.90 -0.80 -1.79 -0.32
C12 -0.34 -0.29 2.61 -1.97 -0.75 -2.46
C13 -1.33 -1.29 2.12 1.52 4.40 -1.25
N14 -1.53 -2.46 2.68 2.06 -1.93 3.39
C15 -2.03 -0.94 0.98 2.32 3.87 -0.95
C16 -1.69 0.31 0.25 -4.47 -3.51 -0.28
H17 0.62 -2.25 -0.29 -0.11 -0.62 1.88
H18 1.32 -2.82 -1.82 0.51 -0.22 -0.34
H19 -0.33 -2.02 -1.79 1.95 -0.08 0.71
H20 3.09 1.09 -2.55 -1.00 0.12 0.06
H21 1.59 1.78 -3.37 0.33 -0.82 0.63
H22 0.14 3.15 0.55 -0.64 -0.96 -0.40
H23 -1.39 2.88 -0.37 0.37 0.06 -0.35
H24 0.66 1.50 2.20 0.86 0.98 0.48
H25 0.29 -0.57 3.41 0.57 -0.14 1.03
H26 -2.40 -2.87 2.60 -2.08 -0.93 -0.54
H27 -1.21 -2.52 3.65 -0.08 -0.05 -0.73
H28 -2.79 -1.50 0.57 -1.50 -1.44 -0.70
H29 -2.38 0.59 -0.58 0.79 -0.45 0.34

C=C/C=C(/C=O)C(=O)O

Energy above the relaxed shape: 7.72 eV

atom x y z Fx Fy Fz
C1 -1.17 0.33 -2.82 6.62 3.67 -2.09
C2 -0.88 -0.06 -1.67 -6.11 -4.16 9.49
C3 -0.04 0.28 -0.66 10.78 1.28 3.14
C4 0.55 0.06 0.76 -20.28 -6.91 -7.93
C5 1.56 0.54 1.19 13.16 5.79 -2.18
O6 2.08 0.31 2.22 1.81 -0.88 7.31
C7 -0.48 -0.81 1.70 -7.05 0.82 -11.43
O8 -1.62 -1.16 1.14 5.11 1.27 2.89
O9 -0.04 -1.09 2.78 -4.10 -7.24 5.48
H10 -2.00 0.08 -3.22 -5.48 -1.39 -3.36
H11 -0.33 0.90 -3.22 -0.74 0.22 -1.15
H12 -1.75 -0.50 -0.96 1.00 -0.07 -2.36
H13 1.02 0.58 -1.11 -1.77 0.57 0.21
H14 2.32 0.88 0.45 -0.64 1.05 -0.62
H15 0.51 -0.44 2.79 7.68 5.96 2.59